**Deprotonation enthalpies (calculated, gas phase, 298.15 K, ±2 kJ/mol)**

C[Si](C)(C)C(O)CBr:

{"ion_formed": "C[Si](C)(C)C([O-])CBr", "atom": "O", "deprotonation_enthalpy_kj_per_mol": 1514}

C[Si](C)(C)C(O)CC#N:

{"ion_formed": "C[Si](C)(C)C([O-])CC#N", "atom": "O", "deprotonation_enthalpy_kj_per_mol": 1500}
{"ion_formed": "C[Si](C)(C)C(O)[CH-]C#N", "atom": "C", "deprotonation_enthalpy_kj_per_mol": 1507}

C[Si](C)(C)C(O)CC(=O)O:

{"ion_formed": "C[Si](C)(C)C(O)CC(=O)[O-]", "atom": "O", "deprotonation_enthalpy_kj_per_mol": 1400}
{"ion_formed": "C[Si](C)(C)C(O)[CH-]C(=O)O", "atom": "C", "deprotonation_enthalpy_kj_per_mol": 1499}

C[Si](C)(C)C(O)CC(F)(F)F:

{"ion_formed": "C[Si](C)(C)C([O-])CC(F)(F)F", "atom": "O", "deprotonation_enthalpy_kj_per_mol": 1521}